Computed reaction enthalpies from bond strengths (gas phase, 298.15 K, bond dissociation enthalpies in kJ/mol, from a machine-learned potential, ±2 kJ/mol)

CCNC(=O)C(N)Br + [H][H] (hydrogen) → N (ammonia) + CCNC(=O)CBr
Broken: N-C in CCNC(=O)C(N)Br 358.4, H-H in [H][H] (hydrogen) 435.4
Formed: N-H in N (ammonia) 448.6, C-H in CCNC(=O)CBr 395.4
ΔH = 793.8 - 844.0 = -50.2 kJ/mol

N#CCCC=[N+]=[N-] + ClCl (chlorine) → N#CCCCl + [N-]=[N+]=CCl
Broken: C-C in N#CCCC=[N+]=[N-] 362.2, Cl-Cl in ClCl (chlorine) 242.0
Formed: C-Cl in N#CCCCl 351.6, C-Cl in [N-]=[N+]=CCl 306.9
ΔH = 604.2 - 658.5 = -54.3 kJ/mol

ON=CC1CCCCC1 + BrBr (bromine) → Br (hydrogen bromide) + ON=CC1(Br)CCCCC1
Broken: H-C in ON=CC1CCCCC1 347.2, Br-Br in BrBr (bromine) 192.5
Formed: H-Br in Br (hydrogen bromide) 364.7, C-Br in ON=CC1(Br)CCCCC1 232.2
ΔH = 539.7 - 596.9 = -57.2 kJ/mol